Conformers (computed, gas phase, atoms numbered as in the SMILES, hydrogens last, from a machine-learned potential, ±0.1 kcal/mol)

C=C[C@H]1CCCC[C@@H]1C(F)(F)F

conformer,shape,ΔE (kcal/mol)
1,C1-C2-C3-C4 109°; C7-C8-C9-F10 49°; C2 on C3 equatorial; C9 on C8 equatorial,0.00
2,C1-C2-C3-C4 -12°; C7-C8-C9-F10 46°; C2 on C3 equatorial; C9 on C8 equatorial,0.96
3,C1-C2-C3-C4 119°; C7-C8-C9-F10 56°; C2 on C3 axial; C9 on C8 axial,2.10
4,C1-C2-C3-C4 -130°; C7-C8-C9-F10 -65°; C2 on C3 axial; C9 on C8 axial,2.18
5,C1-C2-C3-C4 -91°; C7-C8-C9-F10 173°; C2 on C3 equatorial; C9 on C8 equatorial,2.75

CO[C@H]1NC[C@H]2CNC[C@H](P(C)C)[C@@H]21

conformer,shape,ΔE (kcal/mol)
1,C1-O2-C3-N4 65°; C9-C10-P11-C12 46°; C5 on C6 equatorial; P11 on C10 axial; C3 on C14 equatorial,0.00
2,C1-O2-C3-N4 72°; C9-C10-P11-C12 151°; C5 on C6 equatorial; P11 on C10 axial; C3 on C14 equatorial,1.69
3,C1-O2-C3-N4 171°; C9-C10-P11-C12 -177°; C5 on C6 equatorial; P11 on C10 axial; C3 on C14 equatorial,1.83
4,C1-O2-C3-N4 66°; C9-C10-P11-C12 -99°; C5 on C6 equatorial; P11 on C10 axial; C3 on C14 equatorial,2.59
5,C1-O2-C3-N4 65°; C9-C10-P11-C12 52°,3.28

CO[C@H]1NC[C@@H]2CNC[C@H](P(C)C)[C@H]21

conformer,shape,ΔE (kcal/mol)
1,C1-O2-C3-N4 66°; C9-C10-P11-C12 60°; C5 on C6 equatorial; P11 on C10 equatorial; C3 on C14 equatorial,0.00
2,C1-O2-C3-N4 66°; C9-C10-P11-C12 170°; C5 on C6 equatorial; P11 on C10 equatorial; C3 on C14 equatorial,1.15
3,C1-O2-C3-N4 80°; C9-C10-P11-C12 -44°; C5 on C6 equatorial; P11 on C10 equatorial; C3 on C14 equatorial,2.25
4,C1-O2-C3-N4 73°; C9-C10-P11-C12 170°; C5 on C6 equatorial; P11 on C10 equatorial; C3 on C14 equatorial,2.44

FC(F)C1(C(F)(F)F)CCNCC1

conformer,shape,ΔE (kcal/mol)
1,F1-C2-C4-C5 -173°; C2-C4-C5-F6 -65°; C2 on C4 axial; C5 on C4 equatorial,0.00
2,F1-C2-C4-C5 -173°; C2-C4-C5-F6 -65°; C2 on C4 axial; C5 on C4 equatorial,0.57
3,F1-C2-C4-C5 60°; C2-C4-C5-F6 60°; C2 on C4 equatorial; C5 on C4 axial,1.07
4,F1-C2-C4-C5 -72°; C2-C4-C5-F6 -178°,4.21
5,F1-C2-C4-C5 177°; C2-C4-C5-F6 169°,5.42

O=C(/C=C/CCl)CCc1ccccc1

conformer,shape,ΔE (kcal/mol)
1,O1-C2-C3-C4 166°; C3-C4-C5-Cl6 -124°; O1-C2-C7-C8 -73°; C2-C7-C8-C9 -66°; C7-C8-C9-C10 -83°,0.00
2,O1-C2-C3-C4 0°; C3-C4-C5-Cl6 0°; O1-C2-C7-C8 0°; C2-C7-C8-C9 -180°; C7-C8-C9-C10 89°,0.58
3,O1-C2-C3-C4 180°; C3-C4-C5-Cl6 -120°; O1-C2-C7-C8 2°; C2-C7-C8-C9 -179°; C7-C8-C9-C10 -88°,0.60
4,O1-C2-C3-C4 180°; C3-C4-C5-Cl6 -120°; O1-C2-C7-C8 -19°; C2-C7-C8-C9 -74°; C7-C8-C9-C10 -83°,0.61

NC(=O)CNC(=O)C(N)N

conformer,shape,ΔE (kcal/mol)
1,H11-N1-C2-O3 0°; N1-C2-C4-N5 62°; C2-C4-N5-C6 -81°; C4-N5-C6-O7 0°; N5-C6-C8-N9 -101°; hydrogen bond N1-H···O7 2.01 Å,0.00
2,H11-N1-C2-O3 -180°; N1-C2-C4-N5 64°; C2-C4-N5-C6 -83°; C4-N5-C6-O7 3°; N5-C6-C8-N9 -155°; hydrogen bond N1-H···O7 2.02 Å,0.03
3,H11-N1-C2-O3 2°; N1-C2-C4-N5 64°; C2-C4-N5-C6 -81°; C4-N5-C6-O7 1°; N5-C6-C8-N9 22°; hydrogen bond N1-H···O7 2.02 Å,0.15
4,H11-N1-C2-O3 -3°; N1-C2-C4-N5 -178°; C2-C4-N5-C6 -180°; C4-N5-C6-O7 0°; N5-C6-C8-N9 -146°,0.70
5,H11-N1-C2-O3 178°; N1-C2-C4-N5 180°; C2-C4-N5-C6 -178°; C4-N5-C6-O7 -2°; N5-C6-C8-N9 25°,1.87